**Conformers, calculated (isolated molecules, atoms numbered as in the SMILES, hydrogens last, ±0.4 kJ/mol)**

O[C@H](c1ccc2ocnc2c1)c1cnncn1:

{"conformer": "1", "shape": "H18-O1-C2-C3 133°; O1-C2-C3-C4 -47°; O1-C2-C12-C13 175°; hydrogen bond O1-H···N17 1.99 Å", "relative_energy_kj_per_mol": 0.00}
{"conformer": "2", "shape": "H18-O1-C2-C3 133°; O1-C2-C3-C4 139°; O1-C2-C12-C13 174°; hydrogen bond O1-H···N17 1.99 Å", "relative_energy_kj_per_mol": 1.38}
{"conformer": "3", "shape": "H18-O1-C2-C3 -55°; O1-C2-C3-C4 151°; O1-C2-C12-C13 19°", "relative_energy_kj_per_mol": 4.47}
{"conformer": "4", "shape": "H18-O1-C2-C3 -52°; O1-C2-C3-C4 -49°; O1-C2-C12-C13 15°", "relative_energy_kj_per_mol": 4.56}

CC(=O)N(OCCC[C@H]1CCCC[C@H]1C)c1snc(N(C)C)c1O:

{"conformer": "1", "shape": "C1-C2-N4-O5 8°; C2-N4-O5-C6 -109°; N4-O5-C6-C7 179°; O5-C6-C7-C8 -62°; C6-C7-C8-C9 -178°; C8 on C9 equatorial; C15 on C14 axial; hydrogen bond O24-H···O3 1.72 Å", "relative_energy_kj_per_mol": 0.00}
{"conformer": "2", "shape": "C1-C2-N4-O5 6°; C2-N4-O5-C6 -123°; N4-O5-C6-C7 53°; O5-C6-C7-C8 -92°; C6-C7-C8-C9 -172°; C8 on C9 equatorial; C15 on C14 axial; hydrogen bond O24-H···O3 1.72 Å", "relative_energy_kj_per_mol": 3.34}
{"conformer": "3", "shape": "C1-C2-N4-O5 9°; C2-N4-O5-C6 -111°; N4-O5-C6-C7 -172°; O5-C6-C7-C8 -178°; C6-C7-C8-C9 -173°; C8 on C9 equatorial; C15 on C14 axial; hydrogen bond O24-H···O3 1.72 Å", "relative_energy_kj_per_mol": 10.07}
{"conformer": "4", "shape": "C1-C2-N4-O5 -8°; C2-N4-O5-C6 112°; N4-O5-C6-C7 -180°; O5-C6-C7-C8 -175°; C6-C7-C8-C9 -170°; C8 on C9 equatorial; C15 on C14 axial; hydrogen bond O24-H···O3 1.71 Å", "relative_energy_kj_per_mol": 11.25}
{"conformer": "5", "shape": "C1-C2-N4-O5 18°; C2-N4-O5-C6 -112°; N4-O5-C6-C7 -66°; O5-C6-C7-C8 -62°; C6-C7-C8-C9 153°; C8 on C9 equatorial; C15 on C14 axial", "relative_energy_kj_per_mol": 24.01}

NC(=O)c1cc(C=O)[nH]n1:

{"conformer": "1", "shape": "H11-N1-C2-O3 0°; N1-C2-C4-C5 180°; C5-C6-C7-O8 -180°", "relative_energy_kj_per_mol": 0.00}
{"conformer": "2", "shape": "H11-N1-C2-O3 0°; N1-C2-C4-C5 -180°; C5-C6-C7-O8 -1°", "relative_energy_kj_per_mol": 14.95}
{"conformer": "3", "shape": "H11-N1-C2-O3 10°; N1-C2-C4-C5 -21°; C5-C6-C7-O8 180°", "relative_energy_kj_per_mol": 26.83}